Reaction energies, calculated (gas phase, 298.15 K, ±2 to 4 kJ/mol):

reaction,type,heat of reaction (kJ/mol)
COC1CCC(Cl)(Br)CC1S + Cl → COC1CCC(Br)CC1S + ClCl,reverse of the chlorination of a saturated carbon,113.8
CC(C)C(CCBr)OC(=O)CBr → C=CC(OC(=O)CBr)C(C)C + Br,reverse of the addition of hydrogen bromide to the C=C bond,74.0
CC + CCc1cnc2c(n1)C(C)(C[N+](=O)[O-])CCCC2 → CCc1cnc2c(n1)C(C)(C(C)[N+](=O)[O-])CCCC2 + C,reverse of the exchange of groups with methane,-18.1
NC(=O)COC(=O)C(N)(Cl)[N+](=O)[O-] + Cl → NC(=O)COC(=O)C(N)[N+](=O)[O-] + ClCl,reverse of the chlorination of a saturated carbon,97.1
COC(O)c1ccnc(C(C)C)c1 → CC(C)c1cc(C=O)ccn1 + CO,reverse of the addition of methanol to the carbonyl group,41.2
CC(C)(Br)CCO → C=C(C)CCO + Br,reverse of the addition of hydrogen bromide to the C=C bond,73.7